Electron affinities of radicals, calculated (isolated molecules, 298.15 K, from a machine-learned potential, ±0.5 kcal/mol):

radical	anion	electron affinity (kcal/mol)
[CH2]C(=O)NCOC(=O)NCF	[CH2-]C(=O)NCOC(=O)NCF	44.8
CC(=O)[N]COC(=O)NCF	CC(=O)[N-]COC(=O)NCF	72.7
CC(=O)NCOC(=O)[N]CF	CC(=O)NCOC(=O)[N-]CF	79.7
O=C([CH]c1cccs1)ON=CS	O=C([CH-]c1cccs1)ON=CS	49.4
O=C(Cc1cccs1)ON=C[S]	O=C(Cc1cccs1)ON=C[S-]	77.8
CN(C)C(=O)C=CC([O])[Si](C)(C)C	CN(C)C(=O)C=CC([O-])[Si](C)(C)C	47.3
N#Cc1ccc([S])s1	N#Cc1ccc([S-])s1	69.3
[CH2]C(=O)NCSCC(C)C	[CH2-]C(=O)NCSCC(C)C	44.7
CC(=O)[N]CSCC(C)C	CC(=O)[N-]CSCC(C)C	69.5
[CH2]C(=O)c1ncc(C)cn1	[CH2-]C(=O)c1ncc(C)cn1	44.3
COC(=O)C1=CC(C=O)=N[N]1	COC(=O)c1cc(C=O)n[n-]1	95.9